**Reaction thermochemistry (calculated, gas phase, 298.15 K, ±0.03 eV)**

reaction: ΔH (eV)
- COC1(C)CSCN1 + ClCl ⇌ COC1(C)CSC(Cl)N1 + Cl: -1.365
- COC1(C)CSCN1 + ClCl ⇌ COC1(C)NCSC1Cl + Cl: -1.252